Proton affinities (computed, gas phase, 298.15 K, ±2 kJ/mol)

**CC(=O)Nc1cccc(C(=O)NCC(N)=O)c1**

{"ion_formed": "CC(=O)Nc1cccc(C(=[OH+])NCC(N)=O)c1", "atom": "O", "proton_affinity_kj_per_mol": 939}
{"ion_formed": "CC(=[OH+])Nc1cccc(C(=O)NCC(N)=O)c1", "atom": "O", "proton_affinity_kj_per_mol": 890}

**c1n[nH]c2c1CCSC2**

{"ion_formed": "c1[nH+][nH]c2c1CCSC2", "atom": "N", "proton_affinity_kj_per_mol": 916}
{"ion_formed": "c1n[nH]c2c1CC[SH+]C2", "atom": "S", "proton_affinity_kj_per_mol": 829}

**CC(=O)OC=S**

{"ion_formed": "CC(=O)OC=[SH+]", "atom": "S", "proton_affinity_kj_per_mol": 821}
{"ion_formed": "CC(=[OH+])OC=S", "atom": "O", "proton_affinity_kj_per_mol": 792}